Calculated reaction enthalpies from bond strengths (isolated molecules, 298.15 K, bond dissociation enthalpies in kcal/mol, ±0.5 kcal/mol)

C=Cc1cc(N)oc1NC(C)=O + ClCl → C=Cc1cc(N)oc1NC(=O)CCl + Cl; broken C-H in C=Cc1cc(N)oc1NC(C)=O 98.6, Cl-Cl in ClCl 57.8; formed C-Cl in C=Cc1cc(N)oc1NC(=O)CCl 77.8, H-Cl in Cl 103.0; ΔH 156.4 - 180.8 = -24.4 kcal/mol

NCC=CCF + ClCl → NCC=CC(F)Cl + Cl; broken C-H in NCC=CCF 84.6, Cl-Cl in ClCl 57.8; formed C-Cl in NCC=CC(F)Cl 70.7, H-Cl in Cl 103.0; ΔH 142.4 - 173.7 = -31.3 kcal/mol

CC(C)CC1CN1 + O → CC(O)CC1CN1 + C; broken C-C in CC(C)CC1CN1 88.3, O-H in O 118.6; formed C-O in CC(O)CC1CN1 98.2, C-H in C 104.7; ΔH 206.9 - 202.9 = 4.0 kcal/mol